**Enthalpies of homolysis (computed, gas phase, 298.15 K, from a machine-learned potential, ±0.02 eV)**

**CC(=O)CC(Br)c1ccco1**

{"bond": "C-H", "radicals_formed": "CC(=O)CC(Br)c1[c]cco1 + hydrogen atom, [H]", "enthalpy_of_homolysis_ev": 5.220}
{"bond": "C-H", "radicals_formed": "CC(=O)CC(Br)c1c[c]co1 + hydrogen atom, [H]", "enthalpy_of_homolysis_ev": 5.209}
{"bond": "C-H", "radicals_formed": "CC(=O)CC(Br)c1cc[c]o1 + hydrogen atom, [H]", "enthalpy_of_homolysis_ev": 5.203}
{"bond": "C-C", "radicals_formed": "CC(=O)C[CH]Br + [c]1ccco1", "enthalpy_of_homolysis_ev": 4.791}
{"bond": "C-H", "radicals_formed": "[CH2]C(=O)CC(Br)c1ccco1 + hydrogen atom, [H]", "enthalpy_of_homolysis_ev": 4.178}
{"bond": "C-H", "radicals_formed": "CC(=O)[CH]C(Br)c1ccco1 + hydrogen atom, [H]", "enthalpy_of_homolysis_ev": 3.974}
{"bond": "C-C", "radicals_formed": "methyl radical, [CH3] + O=[C]CC(Br)c1ccco1", "enthalpy_of_homolysis_ev": 3.702}
{"bond": "C-H", "radicals_formed": "CC(=O)C[C](Br)c1ccco1 + hydrogen atom, [H]", "enthalpy_of_homolysis_ev": 3.667}
{"bond": "C-C", "radicals_formed": "acetyl radical, C[C]=O + [CH2]C(Br)c1ccco1", "enthalpy_of_homolysis_ev": 3.529}
{"bond": "C-C", "radicals_formed": "[CH2]C(C)=O + Br[CH]c1ccco1", "enthalpy_of_homolysis_ev": 3.066}
{"bond": "C-Br", "radicals_formed": "CC(=O)C[CH]c1ccco1 + bromine atom, [Br]", "enthalpy_of_homolysis_ev": 2.373}

**CC(=O)CC(C)Br**

{"bond": "C-H", "radicals_formed": "[CH2]C(Br)CC(C)=O + hydrogen atom, [H]", "enthalpy_of_homolysis_ev": 4.338}
{"bond": "C-H", "radicals_formed": "C[C](Br)CC(C)=O + hydrogen atom, [H]", "enthalpy_of_homolysis_ev": 4.219}
{"bond": "C-H", "radicals_formed": "[CH2]C(=O)CC(C)Br + hydrogen atom, [H]", "enthalpy_of_homolysis_ev": 4.181}
{"bond": "C-H", "radicals_formed": "CC(=O)[CH]C(C)Br + hydrogen atom, [H]", "enthalpy_of_homolysis_ev": 3.978}
{"bond": "C-C", "radicals_formed": "CC(=O)C[CH]Br + methyl radical, [CH3]", "enthalpy_of_homolysis_ev": 3.908}
{"bond": "C-C", "radicals_formed": "methyl radical, [CH3] + CC(Br)C[C]=O", "enthalpy_of_homolysis_ev": 3.687}
{"bond": "C-C", "radicals_formed": "[CH2]C(C)=O + C[CH]Br", "enthalpy_of_homolysis_ev": 3.614}
{"bond": "C-C", "radicals_formed": "acetyl radical, C[C]=O + [CH2]C(C)Br", "enthalpy_of_homolysis_ev": 3.525}
{"bond": "C-Br", "radicals_formed": "C[CH]CC(C)=O + bromine atom, [Br]", "enthalpy_of_homolysis_ev": 3.078}

**CC(=O)CCC(Br)C(C)=O**

{"bond": "C-H", "radicals_formed": "CC(=O)C[CH]C(Br)C(C)=O + hydrogen atom, [H]", "enthalpy_of_homolysis_ev": 4.218}
{"bond": "C-H", "radicals_formed": "[CH2]C(=O)CCC(Br)C(C)=O + hydrogen atom, [H]", "enthalpy_of_homolysis_ev": 4.182}
{"bond": "C-H", "radicals_formed": "[CH2]C(=O)C(Br)CCC(C)=O + hydrogen atom, [H]", "enthalpy_of_homolysis_ev": 4.171}
{"bond": "C-H", "radicals_formed": "CC(=O)[CH]CC(Br)C(C)=O + hydrogen atom, [H]", "enthalpy_of_homolysis_ev": 4.040}
{"bond": "C-H", "radicals_formed": "CC(=O)CC[C](Br)C(C)=O + hydrogen atom, [H]", "enthalpy_of_homolysis_ev": 3.895}
{"bond": "C-C", "radicals_formed": "CC(=O)CCC(Br)[C]=O + methyl radical, [CH3]", "enthalpy_of_homolysis_ev": 3.730}
{"bond": "C-C", "radicals_formed": "methyl radical, [CH3] + CC(=O)C(Br)CC[C]=O", "enthalpy_of_homolysis_ev": 3.714}
{"bond": "C-C", "radicals_formed": "acetyl radical, C[C]=O + [CH2]CC(Br)C(C)=O", "enthalpy_of_homolysis_ev": 3.685}
{"bond": "C-C", "radicals_formed": "[CH2]C(C)=O + [CH2]C(Br)C(C)=O", "enthalpy_of_homolysis_ev": 3.639}
{"bond": "C-C", "radicals_formed": "[CH2]CC(C)=O + CC(=O)[CH]Br", "enthalpy_of_homolysis_ev": 3.607}
{"bond": "C-C", "radicals_formed": "CC(=O)CC[CH]Br + acetyl radical, C[C]=O", "enthalpy_of_homolysis_ev": 3.536}
{"bond": "C-Br", "radicals_formed": "CC(=O)[CH]CCC(C)=O + bromine atom, [Br]", "enthalpy_of_homolysis_ev": 2.684}

**CC(=O)CCC(S)Br**

{"bond": "C-H", "radicals_formed": "CC(=O)C[CH]C(S)Br + hydrogen atom, [H]", "enthalpy_of_homolysis_ev": 4.245}
{"bond": "C-H", "radicals_formed": "[CH2]C(=O)CCC(S)Br + hydrogen atom, [H]", "enthalpy_of_homolysis_ev": 4.191}
{"bond": "C-H", "radicals_formed": "CC(=O)CC[C](S)Br + hydrogen atom, [H]", "enthalpy_of_homolysis_ev": 4.062}
{"bond": "C-H", "radicals_formed": "CC(=O)[CH]CC(S)Br + hydrogen atom, [H]", "enthalpy_of_homolysis_ev": 4.030}
{"bond": "S-H", "radicals_formed": "CC(=O)CCC([S])Br + hydrogen atom, [H]", "enthalpy_of_homolysis_ev": 3.800}
{"bond": "C-C", "radicals_formed": "methyl radical, [CH3] + O=[C]CCC(S)Br", "enthalpy_of_homolysis_ev": 3.719}
{"bond": "C-C", "radicals_formed": "[CH2]CC(C)=O + S[CH]Br", "enthalpy_of_homolysis_ev": 3.710}
{"bond": "C-C", "radicals_formed": "acetyl radical, C[C]=O + [CH2]CC(S)Br", "enthalpy_of_homolysis_ev": 3.703}
{"bond": "C-C", "radicals_formed": "[CH2]C(C)=O + [CH2]C(S)Br", "enthalpy_of_homolysis_ev": 3.643}
{"bond": "C-S", "radicals_formed": "CC(=O)CC[CH]Br + sulfanyl radical, [SH]", "enthalpy_of_homolysis_ev": 3.137}
{"bond": "C-Br", "radicals_formed": "CC(=O)CC[CH]S + bromine atom, [Br]", "enthalpy_of_homolysis_ev": 2.787}